Geometry (computed, isolated molecules, Å, at the energy minimum):

CCC[C@]1(Br)CCNC[C@@H]1NN, C8H18BrN3:

Rotational constants (GHz): 0.714, 0.643, 0.421

30
C8H18BrN3
C 3.2668 -0.7060 1.8292
C 2.1175 -0.9123 0.8523
C 1.5201 0.4174 0.4193
C 0.4086 0.3461 -0.6207
Br 1.2451 -0.2613 -2.3199
C -0.1849 1.7294 -0.8756
C -1.3922 1.7058 -1.7988
N -2.3749 0.7626 -1.2687
C -1.8445 -0.5987 -1.2795
C -0.6931 -0.6719 -0.2770
N -1.1480 -0.4032 1.0884
N -1.9162 -1.5206 1.5580
H 3.6844 -1.6569 2.1564
H 4.0696 -0.1277 1.3708
H 2.9319 -0.1652 2.7150
H 1.3411 -1.5159 1.3243
H 2.4695 -1.4613 -0.0225
H 1.0970 0.9107 1.2975
H 2.3054 1.0684 0.0263
H 0.5881 2.3920 -1.2654
H -0.4970 2.1233 0.0963
H -1.8422 2.6973 -1.8340
H -1.0718 1.4411 -2.8141
H -3.2246 0.8070 -1.8131
H -2.6265 -1.2902 -0.9652
H -1.4980 -0.9111 -2.2709
H -0.2716 -1.6750 -0.2749
H -1.7441 0.4178 1.0447
H -2.9026 -1.3917 1.3594
H -1.8126 -1.5497 2.5623

FC(F)c1cccc(Cc2cccs2)c1, C12H10F2S:

Rotational constants (GHz): 0.925, 0.303, 0.259

25
C12H10F2S
F 1.3130 3.2905 -0.5491
C -0.0445 3.2935 -0.4867
F -0.4209 4.4804 0.0578
C -0.5391 2.1484 0.3472
C -1.7266 2.2731 1.0652
C -2.1969 1.1931 1.7982
C -1.4890 -0.0052 1.8116
C -0.3048 -0.1374 1.0937
C 0.4700 -1.4343 1.1031
C 0.7245 -1.9820 -0.2685
C 1.9274 -2.1910 -0.8827
C 1.7992 -2.7145 -2.2004
C 0.4960 -2.8907 -2.5620
S -0.5750 -2.4199 -1.3099
C 0.1624 0.9501 0.3563
H -0.4160 3.2740 -1.5113
H -2.2667 3.2082 1.0562
H -3.1147 1.2833 2.3612
H -1.8611 -0.8443 2.3847
H 1.4397 -1.2795 1.5798
H -0.0671 -2.1654 1.7091
H 2.8714 -1.9779 -0.4029
H 2.6325 -2.9453 -2.8454
H 0.1079 -3.2653 -3.4936
H 1.0785 0.8579 -0.2118

C=C/C=C\C(=C)CCO, C8H12O:

Rotational constants (GHz): 2.313, 1.029, 0.798

21
C8H12O
C 2.3702 -1.5831 -1.8798
C 1.3961 -0.8723 -1.2939
C 0.0596 -1.4111 -1.1129
C -1.0433 -0.8743 -0.5454
C -1.2943 0.4227 0.0858
C -2.5437 0.6775 0.5177
C -0.2087 1.4341 0.3351
C 0.6865 1.0142 1.4997
O -0.0295 0.9795 2.7208
H 3.3613 -1.1755 -2.0104
H 2.1910 -2.5884 -2.2378
H 1.6232 0.1252 -0.9527
H -0.0613 -2.4155 -1.5058
H -1.9207 -1.5118 -0.5561
H -3.3385 -0.0451 0.3917
H -2.7908 1.6188 0.9881
H 0.3891 1.5978 -0.5607
H -0.6682 2.3877 0.5954
H 1.4805 1.7455 1.6386
H 1.1479 0.0439 1.2987
H -0.8063 0.4301 2.5838

C#CN(O)/C(F)=C/c1nsc(/C=C/S)n1, C8H6FN3OS2:

Rotational constants (GHz): 0.818, 0.213, 0.171

21
C8H6FN3OS2
C 1.8737 2.5685 -3.8110
C 1.0886 1.7272 -3.4592
N 0.1652 0.8093 -3.0883
O 0.1340 -0.2959 -3.9928
C 0.1678 0.3629 -1.7608
F -0.8862 -0.4014 -1.5367
C 1.0576 0.7119 -0.8301
C 0.9811 0.4107 0.5890
N 1.9663 0.8308 1.3690
S 1.6191 0.3562 2.9016
C 0.1451 -0.3927 2.4343
C -0.7418 -1.0633 3.3654
C -1.8657 -1.6566 2.9376
S -2.9730 -2.4628 4.0126
N -0.0599 -0.2770 1.1431
H 2.5620 3.3151 -4.1181
H -0.7522 -0.2433 -4.3641
H 1.9058 1.2943 -1.1530
H -0.4640 -1.0687 4.4114
H -2.1122 -1.6371 1.8850
H -3.8115 -2.8879 3.0651

C#CN(O)/C(F)=C\c1nsc(/C=C/S)n1, C8H6FN3OS2:

Rotational constants (GHz): 1.434, 0.179, 0.162

21
C8H6FN3OS2
C 2.3407 4.2030 -2.7848
C 1.6357 3.3399 -2.3295
N 0.8712 2.3583 -1.8239
O 0.4583 1.3849 -2.7352
C 0.1403 2.4979 -0.6747
F -0.0231 3.7710 -0.3222
C -0.3826 1.5337 0.1009
C -0.0936 0.1194 0.0344
N 0.7620 -0.4239 -0.8250
S 0.8448 -2.0398 -0.5205
C -0.2827 -1.9321 0.7700
C -0.6983 -3.0819 1.5490
C -1.5932 -2.9558 2.5405
S -2.2032 -4.2100 3.5707
N -0.6978 -0.7006 0.9475
H 2.9556 4.9684 -3.1857
H 0.7641 0.5522 -2.3107
H -1.0302 1.8505 0.9018
H -0.2616 -4.0406 1.3016
H -2.0095 -1.9800 2.7573
H -1.4968 -5.2146 3.0384